Calculated conformers (gas phase, atoms numbered as in the SMILES, hydrogens last, ±0.4 kJ/mol)

c1ccc(CCc2ccnc3c2OCCCC3)cc1

conformer	shape	ΔE (kJ/mol)
1	C3-C4-C5-C6 91°; C4-C5-C6-C7 -62°; C5-C6-C7-C8 -70°	0.0
2	C3-C4-C5-C6 -96°; C4-C5-C6-C7 61°; C5-C6-C7-C8 -97°	5.8
3	C3-C4-C5-C6 -83°; C4-C5-C6-C7 -63°; C5-C6-C7-C8 96°	5.9
4	C3-C4-C5-C6 -90°; C4-C5-C6-C7 -180°; C5-C6-C7-C8 -101°	7.6
5	C3-C4-C5-C6 -87°; C4-C5-C6-C7 -61°; C5-C6-C7-C8 -82°	8.1

c1ccc(CCc2cncnc2)nc1

conformer	shape	ΔE (kJ/mol)
1	C3-C4-C5-C6 -111°; C4-C5-C6-C7 63°; C5-C6-C7-C8 88°	0.0
2	C3-C4-C5-C6 -116°; C4-C5-C6-C7 61°; C5-C6-C7-C8 -96°	0.2
3	C3-C4-C5-C6 -79°; C4-C5-C6-C7 -60°; C5-C6-C7-C8 -88°	6.1
4	C3-C4-C5-C6 -180°; C4-C5-C6-C7 -180°; C5-C6-C7-C8 -89°	7.9

c1ccc(CCc2cnn[nH]2)cc1

conformer	shape	ΔE (kJ/mol)
1	C3-C4-C5-C6 -108°; C4-C5-C6-C7 61°; C5-C6-C7-C8 112°	0.0
2	C3-C4-C5-C6 -73°; C4-C5-C6-C7 -64°; C5-C6-C7-C8 -109°	0.1
3	C3-C4-C5-C6 -90°; C4-C5-C6-C7 64°; C5-C6-C7-C8 -96°	6.7
4	C3-C4-C5-C6 76°; C4-C5-C6-C7 65°; C5-C6-C7-C8 -80°	7.4
5	C3-C4-C5-C6 -93°; C4-C5-C6-C7 178°; C5-C6-C7-C8 -7°	8.5

c1ccc(CCc2nncs2)cc1

conformer	shape	ΔE (kJ/mol)
1	C3-C4-C5-C6 -83°; C4-C5-C6-C7 -60°; C5-C6-C7-N8 -71°	0.0
2	C3-C4-C5-C6 -80°; C4-C5-C6-C7 178°; C5-C6-C7-N8 -91°	4.4
3	C3-C4-C5-C6 76°; C4-C5-C6-C7 60°; C5-C6-C7-N8 -114°	4.8
4	C3-C4-C5-C6 105°; C4-C5-C6-C7 -58°; C5-C6-C7-N8 115°	4.8
5	C3-C4-C5-C6 -84°; C4-C5-C6-C7 -62°; C5-C6-C7-N8 110°	5.1

c1ccc(CN2CC[C@H]3CCOC[C@H]3CC2)nc1

conformer	shape	ΔE (kJ/mol)
1	C3-C4-C5-N6 -42°; C4-C5-N6-C7 164°; C8 on C9 axial; C15 on C14 equatorial	0.0
2	C3-C4-C5-N6 -29°; C4-C5-N6-C7 166°; C8 on C9 equatorial; C15 on C14 axial	0.8
3	C3-C4-C5-N6 36°; C4-C5-N6-C7 -162°; C8 on C9 axial; C15 on C14 equatorial	5.2
4	C3-C4-C5-N6 -35°; C4-C5-N6-C7 -68°; C8 on C9 axial; C15 on C14 equatorial	6.3
5	C3-C4-C5-N6 32°; C4-C5-N6-C7 -165°	9.1

c1ccc(CN2CC[C@H]3CCOC[C@@H]3CC2)nc1

conformer	shape	ΔE (kJ/mol)
1	C3-C4-C5-N6 24°; C4-C5-N6-C7 72°; C8 on C9 equatorial; C15 on C14 equatorial	0.0
2	C3-C4-C5-N6 36°; C4-C5-N6-C7 70°	13.4
3	C3-C4-C5-N6 -30°; C4-C5-N6-C7 -73°	13.7
4	C3-C4-C5-N6 -28°; C4-C5-N6-C7 164°	14.5
5	C3-C4-C5-N6 -96°; C4-C5-N6-C7 61°	19.8